**Enthalpies of isomers (computed, isolated molecules, 298.15 K)**

C15H11N3O2S (±0.9 kcal/mol)

isomer                                  enthalpy above the lowest of these (kcal/mol)
COC(=O)c1ccc2cnnc(Sc3cccnc3)c2c1        24.8
O=C(Oc1nncs1)c1ccnc2ccc3c(c12)CCC3      18.1
O=[N+]([O-])c1ccc(CSc2cccc3ccnnc23)cc1  86.1
C#Cc1ccccc1S(=O)(=O)Nc1ccnc2c[nH]cc12   57.7
O/N=C/c1cccc(Sc2ccc3ncccc3c2O)n1        34.8
COC(=O)c1cccc(Sc2ncnc3cccnc23)c1        0.0

C12H19NO2S (±0.7 kcal/mol)

isomer                        enthalpy above the lowest of these (kcal/mol)
CC(C)CNS(=O)(=O)CCc1ccccc1    0.0
CCCNS(=O)(=O)c1cccc(C(C)C)c1  3.6

C13H17F3N6O2 (±0.3 kcal/mol)

isomer                                                   enthalpy above the lowest of these (kcal/mol)
NC(=O)c1nnc(C(=O)N[C@@]23CCC[C@@]2(CC(F)(F)F)NCC3)[nH]1  9.1
NC(=O)c1nnc(C(=O)N[C@@]23CCC[C@]2(CC(F)(F)F)NCC3)[nH]1   0.0

C15H24N2O3S (±0.3 kcal/mol)

isomer                                      enthalpy above the lowest of these (kcal/mol)
CS(=O)(=O)[C@@H]1NCCC[C@]1(CCO)CCc1cccnc1   3.5
CS(=O)(=O)[C@@H]1NCCC[C@@]1(CCO)CCc1cccnc1  0.0

C6H10N2O (±0.4 kcal/mol)

isomer                     enthalpy above the lowest of these (kcal/mol)
CCCNC(=O)CC#N              0.9
N[C@@H]1C(=O)N[C@H]1C1CC1  34.4
CC(C)c1cc(O)[nH]n1         17.2
CCNC(=O)CCC#N              0.0
CC(C)c1coc(N)n1            5.9
COCc1cc(C)[nH]n1           29.0

C7H14N2OS (±0.2 kcal/mol)

isomer                          enthalpy above the lowest of these (kcal/mol)
NN[C@@H]1CCC[C@H]2OCS[C@@H]12   0.0
NN[C@@H]1CCC[C@@H]2OCS[C@H]21   1.8
NN[C@@H]1CCC[C@H]2OCS[C@H]12    3.2
NN[C@@H]1CCC[C@@H]2OCS[C@@H]21  1.9

C11H17ClF3N3OS (±0.3 kcal/mol)

isomer                                                    enthalpy above the lowest of these (kcal/mol)
C[C@@H]1CNC[C@@H]1N(C(=O)[C@]1(Cl)CN[C@H](C)S1)C(F)(F)F   1.8
C[C@@H]1NC[C@@](Cl)(C(=O)N([C@@H]2CNC[C@H]2C)C(F)(F)F)S1  0.0
C[C@@H]1CNC[C@H]1N(C(=O)[C@]1(Cl)CN[C@H](C)S1)C(F)(F)F    0.7
C[C@@H]1NC[C@@](Cl)(C(=O)N([C@H]2CNC[C@H]2C)C(F)(F)F)S1   2.3

C16H24N4O2 (±0.3 kcal/mol)

isomer                                                 enthalpy above the lowest of these (kcal/mol)
CO[C@@]1(NN)C[C@@H](C(=O)Nc2ccccc2C)N[C@@H]2CC[C@H]21  8.8
CO[C@@]1(NN)C[C@H](C(=O)Nc2ccccc2C)N[C@@H]2CC[C@H]21   4.4
CO[C@@]1(NN)C[C@@H](C(=O)Nc2ccccc2C)N[C@H]2CC[C@H]21   0.6
CO[C@@]1(NN)C[C@H](C(=O)Nc2ccccc2C)N[C@@H]2CC[C@@H]21  0.0